Conformers (computed, gas phase, atoms numbered as in the SMILES, hydrogens last, ±0.4 kJ/mol)

O=[N+]([O-])CNCCl

conformer,shape,relative energy (kJ/mol)
1,O1-N2-C4-N5 150°; N2-C4-N5-C6 -85°; C4-N5-C6-Cl7 62°,0.00
2,O1-N2-C4-N5 159°; N2-C4-N5-C6 89°; C4-N5-C6-Cl7 65°,4.80
3,O1-N2-C4-N5 14°; N2-C4-N5-C6 68°; C4-N5-C6-Cl7 77°,6.36
4,O1-N2-C4-N5 -36°; N2-C4-N5-C6 -170°; C4-N5-C6-Cl7 -62°,7.97
5,O1-N2-C4-N5 177°; N2-C4-N5-C6 -67°; C4-N5-C6-Cl7 -142°,10.07

CSCNS(=O)(=O)c1cccc(C(=O)O)c1

conformer,shape,relative energy (kJ/mol)
1,C1-S2-C3-N4 67°; S2-C3-N4-S5 -165°; C3-N4-S5-O6 49°; N4-S5-C8-C9 -90°; C11-C12-C13-O14 0°,0.00
2,C1-S2-C3-N4 67°; S2-C3-N4-S5 -162°; C3-N4-S5-O6 -179°; N4-S5-C8-C9 -92°; C11-C12-C13-O14 177°,0.77
3,C1-S2-C3-N4 -66°; S2-C3-N4-S5 161°; C3-N4-S5-O6 164°; N4-S5-C8-C9 113°; C11-C12-C13-O14 2°,3.69
4,C1-S2-C3-N4 -66°; S2-C3-N4-S5 161°; C3-N4-S5-O6 162°; N4-S5-C8-C9 -78°; C11-C12-C13-O14 -1°,4.08
5,C1-S2-C3-N4 -66°; S2-C3-N4-S5 164°; C3-N4-S5-O6 165°; N4-S5-C8-C9 122°; C11-C12-C13-O14 -175°,4.26

NS(=O)(=O)c1cncc2n[nH]nc12

conformer,shape,relative energy (kJ/mol)
1,H14-N1-S2-O3 -178°; N1-S2-C5-C6 -131°,0.00
2,H14-N1-S2-O3 -4°; N1-S2-C5-C6 124°,2.72
3,H14-N1-S2-O3 2°; N1-S2-C5-C6 0°,10.74

Cc1cc(Cc2ccccc2)nc(S)n1

conformer,shape,relative energy (kJ/mol)
1,C3-C4-C5-C6 90°; C4-C5-C6-C7 64°; N12-C13-S14-H27 179°,0.00
2,C3-C4-C5-C6 75°; C4-C5-C6-C7 61°; N12-C13-S14-H27 0°,0.69
3,C3-C4-C5-C6 -88°; C4-C5-C6-C7 -65°; N12-C13-S14-H27 -180°,1.42
4,C3-C4-C5-C6 63°; C4-C5-C6-C7 66°; N12-C13-S14-H27 -180°,2.51
5,C3-C4-C5-C6 63°; C4-C5-C6-C7 -114°; N12-C13-S14-H27 0°,2.68

CC(O)(O)C1CC1

conformer,shape,relative energy (kJ/mol)
1,C1-C2-O3-H11 -172°; C1-C2-O4-H12 -61°; C1-C2-C5-C6 -88°,0.00
2,C1-C2-O3-H11 53°; C1-C2-O4-H12 -170°; C1-C2-C5-C6 -149°,4.79
3,C1-C2-O3-H11 59°; C1-C2-O4-H12 174°; C1-C2-C5-C6 -48°,10.54
4,C1-C2-O3-H11 51°; C1-C2-O4-H12 -45°; C1-C2-C5-C6 37°,24.15

O=[N+]([O-])c1ccc(/C(CCCl)=N/O)cc1

conformer,shape,relative energy (kJ/mol)
1,O1-N2-C4-C5 -1°; C6-C7-C8-C9 -19°; C7-C8-C9-C10 97°; C8-C9-C10-Cl11 -178°; C8-N12-O13-H22 -179°,0.00
2,O1-N2-C4-C5 1°; C6-C7-C8-C9 -148°; C7-C8-C9-C10 101°; C8-C9-C10-Cl11 -63°; C8-N12-O13-H22 -177°,1.72
3,O1-N2-C4-C5 0°; C6-C7-C8-C9 -150°; C7-C8-C9-C10 95°; C8-C9-C10-Cl11 -178°; C8-N12-O13-H22 -177°,2.53
4,O1-N2-C4-C5 -1°; C6-C7-C8-C9 -32°; C7-C8-C9-C10 -57°; C8-C9-C10-Cl11 -60°; C8-N12-O13-H22 -180°,4.32